## Computed geometry and vibrations of S[C@@H]1CCN(C2CC2)C1, C7H13NS (isolated molecules, Å, at the energy minimum)

Vibrational wavenumbers, cm⁻¹: 48, 92, 108, 173, 254, 278, 333, 345, 423, 470, 568, 626, 709, 778, 815, 838, 864, 904, 919, 933, 960, 990, 1017, 1048, 1058, 1074, 1090, 1106, 1136, 1188, 1199, 1203, 1211, 1235, 1247, 1270, 1283, 1308, 1324, 1349, 1390, 1417, 1461, 1499, 1505, 1513, 1528, 2691, 2917, 2944, 3057, 3073, 3095, 3104, 3116, 3131, 3150, 3155, 3240, 3251
Zero-point energy: 502 kJ/mol
Entropy at 298.15 K (vibrations below 60 cm^-1 counted as 60): 397.7 J/(mol K)
Rotational constants (GHz): 2.540, 0.865, 0.752

22
S[C@@H]1CCN(C2CC2)C1
S -0.9801 2.7744 -1.1548
C -0.0028 1.3495 -1.7195
C -0.8682 0.1229 -2.0929
C -0.6281 -0.8795 -0.9521
N -0.0095 -0.0793 0.1026
C 0.6179 -0.8594 1.1200
C -0.2321 -1.3063 2.2694
C 0.8003 -0.2254 2.4634
C 0.8958 0.8081 -0.6128
H -1.4605 2.1555 -0.0684
H 0.5680 1.7272 -2.5647
H -0.5567 -0.2944 -3.0493
H -1.9136 0.4056 -2.1772
H 0.0566 -1.6753 -1.2827
H -1.5386 -1.3503 -0.5863
H 1.3975 -1.5439 0.7837
H -0.0414 -2.2776 2.6986
H -1.2659 -0.9978 2.2469
H 0.4406 0.7865 2.5694
H 1.6909 -0.4671 3.0221
H 1.7361 0.2469 -1.0571
H 1.2940 1.5796 0.0417